**Calculated tautomeric equilibria (isolated molecules, 298.15 K, ±0.6 kcal/mol)**

tautomer A	tautomer B	ΔH (A to B) (kcal/mol)	ΔG (A to B) (kcal/mol)	B at equilibrium (%)
COC(O)(CCl)CC(N)=O	COC(O)(CCl)CC(=N)O	14.5	14.7	<1
COC(O)(CCl)CC(N)=O	COC(O)(C=C(N)O)CCl	24.4	24.5	<1
CCC1CCC(=O)C(C(=O)OC)C1	CCC1CC=C(O)C(=C(O)OC)C1	28.3	28.4	<1
CCC1CCC(=O)C(C(=O)OC)C1	CCC1CCC(O)=C(C(=O)OC)C1	-3.2	-2.3	98
CCC1CCC(=O)C(C(=O)OC)C1	CCC1CC=C(O)C(C(=O)OC)C1	8.5	9.2	<1
CC(=O)Oc1ccc2cc(N(C)C)oc2c1	C=C(O)Oc1ccc2cc(N(C)C)oc2c1	24.0	24.6	<1